Proton affinities of CN(C)c1cc(F)on1 (computed, isolated molecules, 298.15 K, from a machine-learned potential, ±0.02 eV)

ion formed,atom,proton affinity (eV)
CN(C)c1cc(F)o[nH+]1,N,9.348
C[NH+](C)c1cc(F)on1,N,9.030